# Bond lengths and angles, calculated (isolated molecules, atoms numbered as in the SMILES, hydrogens last)

## C1CC[C@@H]2S[C@H]3NCCC[C@@H]3CC[C@@H]2SC1

bond	length (Å)
C1-C2	1.523
C2-C3	1.532
C3-C4	1.537
C4-S5	1.822
S5-C6	1.815
C6-N7	1.459
N7-C8	1.460
C8-C9	1.518
C9-C10	1.523
C10-C11	1.532
C11-C12	1.524
C12-C13	1.536
C13-C14	1.532
C14-S15	1.818
S15-C16	1.811
C16-C1	1.520
C14-C4	1.564
C11-C6	1.528

angle	value (degrees)
C2-C1-C16	114.6
C1-C2-C3	116.7
C2-C3-C4	117.6
C3-C4-S5	108.8
C3-C4-C14	117.4
S5-C4-C14	113.3
C4-S5-C6	100.9
S5-C6-N7	109.0
S5-C6-C11	115.7
N7-C6-C11	108.4
C6-N7-C8	111.7
N7-C8-C9	109.0
C8-C9-C10	110.0
C9-C10-C11	111.9

## CC(=O)N[C@@H]1Cc2nc(C(F)F)nc(Br)c2[C@H](Cl)C1

bond	length (Å)
C1-C2	1.507
C2=O3	1.220
C2-N4	1.359
N4-C5	1.451
C5-C6	1.524
C6-C7	1.499
C7:N8	1.344
N8:C9	1.320
C9-C10	1.510
C10-F11	1.352
C10-F12	1.352
C9:N13	1.335
N13:C14	1.313
C14-Br15	1.885
C14:C16	1.402
C16-C17	1.498
C17-Cl18	1.818
C17-C19	1.522
C19-C5	1.523
C16:C7	1.395

angle	value (degrees)
C1-C2-O3	122.4
C1-C2-N4	115.8
O3-C2-N4	121.7
C2-N4-C5	120.1
N4-C5-C6	111.6
N4-C5-C19	111.6
C6-C5-C19	110.1
C5-C6-C7	113.8
C6-C7-N8	116.0
C6-C7-C16	122.5
N8-C7-C16	121.4
C7-N8-C9	116.7
N8-C9-C10	116.1
N8-C9-N13	127.3